**Conformers, calculated (isolated molecules, atoms numbered as in the SMILES, hydrogens last, ±0.1 kcal/mol)**

N#Cn1nnnc1[C@H](/C=N\c1cc2cnccc2nn1)CO:

conformer	shape	relative energy (kcal/mol)
1	N6-C7-C8-C9 55°; C7-C8-C9-N10 33°; C9-N10-C11-C12 -144°; C7-C8-C21-O22 70°; C8-C21-O22-H31 -54°; hydrogen bond O22-H···N6 2.24 Å	0.00
2	N6-C7-C8-C9 55°; C7-C8-C9-N10 93°; C9-N10-C11-C12 144°; C7-C8-C21-O22 66°; C8-C21-O22-H31 -54°; hydrogen bond O22-H···N6 2.22 Å	0.00
3	N6-C7-C8-C9 29°; C7-C8-C9-N10 140°; C9-N10-C11-C12 -141°; C7-C8-C21-O22 -56°; C8-C21-O22-H31 -82°	0.60
4	N6-C7-C8-C9 49°; C7-C8-C9-N10 97°; C9-N10-C11-C12 143°; C7-C8-C21-O22 -175°; C8-C21-O22-H31 -83°	1.84

N#Cn1nnnc1/C(O)=C/[C@H]1CCC[C@H]1S(N)(=O)=O:

conformer	shape	relative energy (kcal/mol)
1	N6-C7-C8-O9 -167°; C7-C8-O9-H20 -140°; C8-C10-C11-C12 146°; C14-C15-S16-N17 -76°; C15-S16-N17-H30 -110°; hydrogen bond O9-H···O18 1.83 Å	0.00
2	N6-C7-C8-O9 -163°; C7-C8-O9-H20 -141°; C8-C10-C11-C12 147°; C14-C15-S16-N17 -76°; C15-S16-N17-H30 125°; hydrogen bond O9-H···O18 1.84 Å	0.00
3	N6-C7-C8-O9 -175°; C7-C8-O9-H20 -142°; C8-C10-C11-C12 143°; C14-C15-S16-N17 49°; C15-S16-N17-H30 104°; hydrogen bond O9-H···O19 1.83 Å	0.51
4	N6-C7-C8-O9 -138°; C7-C8-O9-H20 -150°; C8-C10-C11-C12 154°; C14-C15-S16-N17 49°; C15-S16-N17-H30 126°; hydrogen bond O9-H···O19 1.79 Å	0.56
5	N6-C7-C8-O9 139°; C7-C8-O9-H20 155°; C8-C10-C11-C12 -44°; C14-C15-S16-N17 -171°; C15-S16-N17-H30 -126°; hydrogen bond O9-H···O18 1.73 Å	2.65

N#Cn1nnnc1/C(O)=C/[C@H]1CCC[C@@H]1S(N)(=O)=O:

conformer	shape	relative energy (kcal/mol)
1	N6-C7-C8-O9 -167°; C7-C8-O9-H20 -146°; C8-C10-C11-C12 145°; C14-C15-S16-N17 71°; C15-S16-N17-H30 -123°; hydrogen bond O9-H···O18 1.78 Å	0.00
2	N6-C7-C8-O9 -142°; C7-C8-O9-H20 -160°; C8-C10-C11-C12 151°; C14-C15-S16-N17 162°; C15-S16-N17-H30 -108°; hydrogen bond O9-H···O18 1.84 Å	1.49
3	N6-C7-C8-O9 -176°; C7-C8-O9-H20 -168°; C8-C10-C11-C12 165°; C14-C15-S16-N17 179°; C15-S16-N17-H30 131°	2.03

N#Cn1nnnc1C[C@H](F)NCOC(F)(F)F:

conformer	shape	relative energy (kcal/mol)
1	N6-C7-C8-C9 70°; C7-C8-C9-F10 58°; C8-C9-N11-C12 -170°; C9-N11-C12-O13 -73°; N11-C12-O13-C14 168°	0.00
2	N6-C7-C8-C9 73°; C7-C8-C9-F10 60°; C8-C9-N11-C12 -110°; C9-N11-C12-O13 66°; N11-C12-O13-C14 -170°	0.44
3	N6-C7-C8-C9 -100°; C7-C8-C9-F10 176°; C8-C9-N11-C12 -122°; C9-N11-C12-O13 66°; N11-C12-O13-C14 -169°	0.46
4	N6-C7-C8-C9 -117°; C7-C8-C9-F10 174°; C8-C9-N11-C12 -168°; C9-N11-C12-O13 -72°; N11-C12-O13-C14 168°	1.27
5	N6-C7-C8-C9 -87°; C7-C8-C9-F10 -59°; C8-C9-N11-C12 45°; C9-N11-C12-O13 55°; N11-C12-O13-C14 87°	1.65

NC#C[C@H]1[C@H]([N+](=O)[O-])CO[C@H]2OCCC[C@]21NO:

conformer	shape	relative energy (kcal/mol)
1	C4-C5-N6-O7 -56°; C15-C16-N17-O18 179°; C16-N17-O18-H33 123°; C3 on C4 equatorial; N6 on C5 equatorial; O12 on C11 equatorial; C15 on C16 axial; N17 on C16 equatorial; O10 on C11 axial; N17 on C16 axial; C4 on C16 equatorial	0.00
2	C4-C5-N6-O7 -56°; C15-C16-N17-O18 -176°; C16-N17-O18-H33 -123°; C3 on C4 equatorial; N6 on C5 equatorial; O12 on C11 equatorial; C15 on C16 axial; N17 on C16 equatorial; O10 on C11 axial; N17 on C16 axial; C4 on C16 equatorial	1.19
3	C4-C5-N6-O7 125°; C15-C16-N17-O18 38°; C16-N17-O18-H33 99°; C3 on C4 equatorial; N6 on C5 equatorial; O12 on C11 equatorial; C15 on C16 axial; N17 on C16 equatorial; O10 on C11 axial; N17 on C16 axial; C4 on C16 equatorial	1.22
4	C4-C5-N6-O7 -56°; C15-C16-N17-O18 178°; C16-N17-O18-H33 121°	3.62
5	C4-C5-N6-O7 -56°; C15-C16-N17-O18 -63°; C16-N17-O18-H33 124°	5.32

NC#C[C@H]1[C@H]([N+](=O)[O-])CO[C@H]2OCCC[C@@]21NO:

conformer	shape	relative energy (kcal/mol)
1	C4-C5-N6-O7 125°; C15-C16-N17-O18 -30°; C16-N17-O18-H33 -100°; C3 on C4 equatorial; N6 on C5 equatorial; O12 on C11 equatorial; C15 on C16 equatorial; N17 on C16 axial; O10 on C11 equatorial; N17 on C16 axial; C4 on C16 equatorial	0.00
2	C4-C5-N6-O7 134°; C15-C16-N17-O18 -176°; C16-N17-O18-H33 -102°; C3 on C4 equatorial; N6 on C5 equatorial; O12 on C11 equatorial; C15 on C16 equatorial; N17 on C16 axial; O10 on C11 equatorial; N17 on C16 axial; C4 on C16 equatorial	1.80
3	C4-C5-N6-O7 -55°; C15-C16-N17-O18 -97°; C16-N17-O18-H33 115°; C3 on C4 equatorial; N6 on C5 equatorial; O12 on C11 equatorial; C15 on C16 equatorial; N17 on C16 axial; O10 on C11 equatorial; N17 on C16 axial; C4 on C16 equatorial; hydrogen bond N17-H···O10 2.23 Å	3.81
4	C4-C5-N6-O7 -53°; C15-C16-N17-O18 56°; C16-N17-O18-H33 53°; C3 on C4 equatorial; N6 on C5 equatorial; O12 on C11 equatorial; C15 on C16 equatorial; N17 on C16 axial; O10 on C11 equatorial; N17 on C16 axial; C4 on C16 equatorial; hydrogen bond O18-H···O12 2.05 Å	5.29